Calculated positions (Å) and forces (eV/Å, ±0.009), a distorted molecule. Atoms in the order of the SMILES, hydrogens last

CC(C)[C@@H]1O[C@H]1c1ccccc1

Energy above the relaxed shape: 0.14 eV

atom x y z Fx Fy Fz
C1 1.13 -3.00 1.64 0.01 0.01 0.01
C2 0.32 -2.39 0.51 -0.08 -0.02 -0.01
C3 0.89 -2.77 -0.85 -3.20 -1.14 0.31
C4 0.30 -0.89 0.65 0.04 -0.04 -0.01
O5 -0.53 -0.36 1.69 0.00 0.00 0.01
C6 -0.88 -0.09 0.32 -0.03 0.02 -0.01
C7 -0.78 1.32 -0.13 -0.01 -0.02 0.00
C8 -1.46 1.73 -1.28 -0.01 -0.03 0.01
C9 -1.34 3.04 -1.74 0.01 0.04 0.00
C10 -0.55 3.95 -1.05 0.00 -0.03 0.03
C11 0.13 3.54 0.10 -0.01 0.04 -0.04
C12 0.01 2.24 0.56 0.02 -0.02 0.03
H13 0.73 -2.71 2.61 0.00 0.00 -0.01
H14 1.12 -4.09 1.58 0.00 -0.01 0.00
H15 2.17 -2.67 1.59 0.00 0.00 0.00
H16 -0.71 -2.74 0.58 -0.01 0.01 0.02
H17 1.83 -2.43 -0.95 3.40 1.22 -0.34
H18 0.30 -2.35 -1.67 -0.06 -0.03 0.02
H19 0.91 -3.85 -0.97 -0.07 -0.02 0.00
H20 1.26 -0.40 0.56 0.00 0.01 0.00
H21 -1.77 -0.62 -0.01 0.00 0.00 0.00
H22 -2.08 1.02 -1.81 0.00 0.00 0.00
H23 -1.87 3.34 -2.63 0.00 -0.01 0.00
H24 -0.46 4.96 -1.40 0.00 0.01 0.00
H25 0.74 4.25 0.64 -0.01 -0.01 0.00
H26 0.52 1.92 1.46 -0.01 0.01 -0.01